Computed geometry (gas phase, Å, at the energy minimum)

37
C11H24OSi
H -1.822 3.783 -1.561
H 0.660 -1.619 5.192
H 1.656 3.139 -1.551
H 1.333 -3.483 3.990
C 0.036 -1.480 1.444
H 2.057 -1.991 3.380
H 1.950 -1.196 0.511
H -0.472 -3.349 2.369
H 1.724 1.226 0.079
C -1.275 1.265 -3.539
H -1.664 -0.898 -1.528
H -2.204 0.738 -3.318
H -0.648 0.601 -4.136
H 1.759 -0.304 2.016
C -1.529 2.908 -0.978
Si -0.398 1.799 -1.975
C -0.724 -1.836 0.169
C 0.836 0.635 0.313
H 1.856 2.112 -2.971
H -1.041 3.264 -0.070
H 0.907 3.593 -3.079
H -2.442 2.387 -0.685
C 1.111 -2.520 3.522
C 0.072 0.280 -0.968
C 1.241 -0.607 1.104
H 0.201 1.261 0.949
C 0.425 -2.751 2.193
H -1.604 -2.433 0.422
H -1.844 -0.016 -0.021
H 0.745 -0.315 -1.603
H -0.631 -0.899 2.089
H -1.524 2.130 -4.157
C -1.135 -0.598 -0.621
C 1.149 2.747 -2.434
H 1.092 -3.351 1.565
H -0.084 -2.465 -0.460
O 0.235 -1.757 4.345

Structure: C[Si](C)(C)[C@@H]1CC[C@@H](CCO)CC1

33
C10H21ClSi
C -0.784 -2.329 -0.893
H -0.920 -0.843 -2.439
H -2.088 -2.294 0.824
C -1.580 -3.347 -1.684
H -0.062 -1.033 1.467
C -0.333 2.717 1.992
H -1.482 -0.010 1.581
C 1.507 3.010 -0.423
H 2.777 1.797 2.315
H 0.721 3.429 -1.053
C -0.170 0.469 -0.082
H -0.968 -3.819 -2.449
H 1.832 0.329 2.543
H 2.240 2.533 -1.076
H -0.721 2.059 2.771
H 1.116 0.412 -1.832
C 0.678 -0.284 -1.114
H -0.973 0.988 -0.627
H 0.010 -2.862 -0.358
H 0.195 3.535 2.485
C -0.834 -0.531 0.873
H -2.448 -2.888 -2.153
H 2.892 0.490 1.142
H 2.005 3.840 0.081
C 2.203 1.029 1.794
C -0.135 -1.340 -1.859
H -2.466 -1.096 -0.407
H 1.512 -0.778 -0.604
Cl -2.202 -4.674 -0.654
H 0.501 -1.873 -2.570
H -1.186 3.145 1.462
C -1.642 -1.586 0.124
Si 0.804 1.803 0.822

Structure: C[Si](C)(C)[C@@H]1CC[C@@H](CCl)CC1